Computed positions (nm), a relaxed molecule. Atoms in no particular order

atom x y z
O1 0.0857 0.1335 -0.0191
H2 0.0304 -0.1953 -0.0248
S3 0.1574 -0.2050 0.2503
H4 -0.0237 0.0673 -0.2464
H5 0.4711 -0.0299 0.2581
C6 -0.0671 0.0191 -0.1584
C7 -0.1913 0.0978 -0.1145
H8 -0.3209 0.0116 -0.2644
H9 -0.1584 0.1978 -0.0853
H10 -0.2410 0.1601 -0.3166
H11 -0.0963 -0.0821 -0.1871
H12 0.1458 0.1231 0.0557
C13 0.0787 -0.1035 0.0049
H14 0.3401 -0.1976 0.4119
H15 -0.3763 0.1673 -0.2033
H16 -0.1916 0.0253 0.0904
H17 -0.3470 0.0882 0.0354
C18 -0.2588 0.0319 0.0049
C19 0.3741 -0.0711 0.2352
C20 0.1809 -0.1086 0.1091
C21 0.3080 -0.1583 0.3169
C22 0.0379 0.0108 -0.0529
H23 0.3393 0.0190 0.0360
H24 -0.2908 -0.0694 -0.0205
C25 0.3016 -0.0428 0.1163
C26 -0.2878 0.1103 -0.2315

Bonds of each atom but hydrogen, with their lengths:
O1: H12 0.0965, C22 0.1360
S3: C20 0.1726, C21 0.1712
C6: H4 0.1093, C7 0.1534, H11 0.1092, C22 0.1491
C7: C6 0.1534, H9 0.1092, C18 0.1522, C26 0.1522
C13: H2 0.1079, C20 0.1460, C22 0.1344
C18: C7 0.1522, H16 0.1089, H17 0.1090, H24 0.1092
C19: H5 0.1078, C21 0.1366, C25 0.1421
C20: S3 0.1726, C13 0.1460, C25 0.1377
C21: S3 0.1712, H14 0.1077, C19 0.1366
C22: O1 0.1360, C6 0.1491, C13 0.1344
C25: C19 0.1421, C20 0.1377, H23 0.1081
C26: C7 0.1522, H8 0.1092, H10 0.1091, H15 0.1090

Double bond: C13=C22
Aromatic bonds: S3:C20, S3:C21, C19:C21, C19:C25, C20:C25

SMILES: CC(C)C/C(O)=C/c1cccs1

Atoms in the order of the SMILES: C26, C7, C18, C6, C22, O1, C13, C20, C25, C19, C21, S3